**Enthalpies of isomers, computed (gas phase, 298.15 K)**

C13H12OS (±0.7 kcal/mol)

isomer	ΔH relative to the lowest isomer listed (kcal/mol)
CC(=O)c1cscc1Cc1ccccc1	0.0
CSc1ccc(Oc2ccccc2)cc1	10.2
O/C(=C\c1ccccc1)Cc1cccs1	12.3
C[S@](=O)c1ccc(-c2ccccc2)cc1	14.2

C6H8N2O2 (±0.2 kcal/mol)

isomer	ΔH relative to the lowest isomer listed (kcal/mol)
C=C[C@H]1NCO[C@]1(O)C#N	0.0
C=C[C@H]1NCO[C@@]1(O)C#N	0.1

C7H14N2O (±0.2 kcal/mol)

isomer	ΔH relative to the lowest isomer listed (kcal/mol)
C=C(N)CO/C=C/N(C)C	0.0
C=C(N)CO/C=C\N(C)C	0.4

C6H9FN4O2 (±0.2 kcal/mol)

isomer	ΔH relative to the lowest isomer listed (kcal/mol)
F[C@H]1CNC[C@H](Oc2nnno2)C1	0.0
F[C@H]1CNC[C@@H](Oc2nnno2)C1	0.3

C8H10O2S (±0.2 kcal/mol)

isomer	ΔH relative to the lowest isomer listed (kcal/mol)
C=C/C=C/S[C@H](C=C)C(=O)O	0.0
C=C/C=C\S[C@H](C=C)C(=O)O	0.3

C9H12F4N4O2 (±0.3 kcal/mol)

isomer	ΔH relative to the lowest isomer listed (kcal/mol)
O[C@H](OC(F)(F)F)N1CCCC[C@H](F)c2nn[nH]c21	0.0
O[C@H](OC(F)(F)F)N1CCCC[C@@H](F)c2nn[nH]c21	0.2

C15H23N3O2S2 (±0.9 kcal/mol)

isomer	ΔH relative to the lowest isomer listed (kcal/mol)
C[C@H](c1ccncc1S(N)(=O)=O)[C@@H]1NC[C@H]2CCCC[C@@H]2S1	0.0
C[C@H](c1cccc(S(N)(=O)=O)c1)[C@]12CCCN[C@H]1CNCS2	7.9
CCON[C@](N)(C(=O)[C@@H]1CCCCCS1)c1cccnc1S	48.8
CC(C)N(O)[C@]1(CC(=O)c2cnccc2CN)CCSCS1	51.0
OCC[C@H]1CC[C@H](CCC[C@@H]2SCCc3cnnnc3S2)O1	51.8
N#C[C@H](O)[C@H]1SCC[C@]2(C[C@]34NCC[C@H]3[C@@H]4NO)CCS[C@H]12	68.4

C6H12ClNS (±0.19 kcal/mol)

isomer	ΔH relative to the lowest isomer listed (kcal/mol)
CS[C@H]1C[C@@H](N)C[C@@H]1Cl	0.0
CS[C@H]1C[C@H](N)C[C@@H]1Cl	0.0
CS[C@H]1C[C@H](N)C[C@H]1Cl	1.4
CS[C@H]1C[C@@H](N)C[C@H]1Cl	1.6